Electron affinities of radicals, calculated (isolated molecules, 298.15 K, from a machine-learned potential, ±2 kJ/mol):

radical	anion	electron affinity (kJ/mol)
N#C[CH]NC1CCCCC1	N#C[CH-]NC1CCCCC1	96
C=CCC1C[N]1	C=CCC1C[N-]1	97
N[C](O)C(=O)OCC=O	N[C-](O)C(=O)OCC=O	122
N#CC[N]C1CCCCC1	N#CC[N-]C1CCCCC1	153
[NH]C(O)C(=O)OCC=O	[NH-]C(O)C(=O)OCC=O	200
[NH]c1ccc(C(Cl)Cl)cc1	[NH-]c1ccc(C(Cl)Cl)cc1	213
NC(O)C(=O)O[CH]C=O	NC(O)C(=O)O[CH-]C=O	241
CCOC1CCC(B([O])O)C1	CCOC1CCC(B([O-])O)C1	281
NC([O])C(=O)OCC=O	NC([O-])C(=O)OCC=O	282
O=C[N]C(=S)NCCO	O=C[N-]C(=S)NCCO	345
O=CNC(=S)[N]CCO	O=CNC(=S)[N-]CCO	364